A distorted molecule: computed positions (Å), displacements from the relaxed shape (Å), forces (eV/Å, ±0.009) and work on the way back, half of force times distance (eV); atoms in the order of the SMILES, hydrogens last

**CC(=O)N[C@H](CN)CCCl**

{"atoms": ["C", "C", "O", "N", "C", "C", "N", "C", "C", "Cl", "H", "H", "H", "H", "H", "H", "H", "H", "H", "H", "H", "H", "H"],
 "positions": [[-0.815, -3.03, -0.19], [0.0, -1.93, 0.102], [1.047, -2.107, 0.524], [-0.609, -0.659, -0.034], [0.389, 0.432, 0.49], [-0.917, 1.578, 1.117], [-2.103, 1.879, 0.26], [0.801, 1.267, -0.75], [2.036, 0.696, -1.223], [3.494, 0.817, 0.071], [-1.258, -3.631, 0.752], [-0.379, -3.755, -0.681], [-1.922, -2.75, -0.722], [-1.524, -0.44, -0.162], [0.995, 0.488, 1.252], [-1.306, 1.07, 2.137], [-0.066, 2.478, 1.529], [-1.55, 2.459, -0.31], [-2.851, 2.133, 0.818], [1.118, 2.159, -0.321], [0.15, 1.366, -1.426], [1.889, -0.309, -1.422], [2.429, 1.115, -2.03]],
 "displacements": [[0.108, -0.007, -0.043], [-0.022, -0.026, -0.117], [-0.102, 0.014, -0.107], [-0.136, -0.008, -0.094], [0.166, -0.112, -0.008], [-0.138, 0.126, -0.083], [-0.197, 0.136, -0.05], [-0.1, 0.022, -0.073], [-0.09, 0.191, -0.046], [0.013, 0.141, 0.094], [0.009, -0.135, -0.019], [-0.004, 0.012, 0.039], [-0.137, -0.066, -0.006], [-0.1, 0.077, 0.078], [0.009, 0.257, 0.04], [-0.136, 0.143, 0.066], [0.191, 0.132, -0.025], [0.098, 0.02, 0.067], [-0.172, 0.004, -0.017], [-0.078, -0.098, 0.068], [-0.038, 0.042, 0.077], [-0.051, 0.253, -0.15], [-0.048, 0.209, 0.092]],
 "forces": [[-9.447, -0.571, 1.856], [-6.432, 3.409, -1.125], [7.12, -0.117, 2.28], [8.188, -1.233, 2.312], [-11.1, 3.518, -6.264], [2.642, -1.553, 4.29], [4.833, -2.844, 0.316], [5.28, -1.803, 7.483], [1.526, -1.324, 2.507], [-1.782, -0.125, -1.385], [1.34, 1.758, -1.494], [2.35, -3.394, -2.901], [3.158, -0.637, 1.025], [-2.979, 0.694, -0.293], [3.219, -1.353, 3.907], [0.968, 1.067, -2.244], [-2.999, -1.741, -1.347], [-1.429, 2.003, -1.573], [-1.368, 1.551, 0.67], [-0.034, 2.32, 0.402], [-5.189, 0.534, -5.036], [0.305, -2.213, -0.1], [1.829, 2.052, -3.285]],
 "work": [[0.548], [-0.092], [0.486], [0.661], [1.093], [0.458], [0.677], [0.557], [0.253], [0.085], [0.098], [0.082], [0.198], [-0.164], [0.081], [0.064], [0.384], [0.103], [-0.115], [0.099], [0.084], [0.28], [-0.019]]}

Sum of the work: 5.901 eV. Energy above the relaxed shape: 6.500 eV